Geometry, calculated (isolated molecules, Å, at the energy minimum):

c1nc2c(cc1NC[C@H]1SCN[C@@H]3CCC[C@@H]31)CCSC2, C16H23N3S2

Rotational constants (GHz): 0.690, 0.095, 0.089

44
c1nc2c(cc1NC[C@H]1SCN[C@@H]3CCC[C@@H]31)CCSC2
H 3.0989 -5.8472 0.6061
H -2.2512 0.7438 -1.5895
C -3.9418 1.8942 1.9733
N 3.4482 -1.4804 -2.4410
H -3.0182 2.0996 -2.4366
H 3.1763 -3.5386 1.3431
H 0.5124 0.5955 1.2034
H -4.9844 1.7194 1.7054
C 0.1338 0.8335 0.2060
C -2.9838 1.4856 0.8626
C -2.5545 1.7950 -1.5008
C -1.6893 2.1864 1.3001
C 2.5685 -3.7590 0.4626
N -3.4607 2.0395 -0.4003
C 2.7355 -0.4123 -2.1290
C -2.1613 3.5716 1.7652
H -1.5225 3.9484 2.5631
H -2.8505 0.3958 0.8057
C 2.6317 -2.5779 -0.4772
S -1.0762 2.8183 -1.3335
H 1.0110 1.3812 -1.5581
H 1.2599 -1.4532 0.7218
C 1.9195 -0.3249 -0.9903
H -3.7257 1.2982 2.8616
H -3.7691 3.6463 3.2671
C 3.0501 -5.0627 -0.1468
H -2.1074 4.2733 0.9348
H 1.5373 -3.8762 0.8068
N 1.2375 0.8555 -0.7248
C -3.6252 3.3799 2.2216
H 0.2077 2.9257 0.6116
S 4.7099 -4.8810 -0.8251
H -4.3714 1.6530 -0.6147
C 4.2497 -3.7083 -2.1118
H 2.3807 -5.3975 -0.9414
C 1.8758 -1.4439 -0.1680
C 3.4127 -2.5519 -1.6301
H -1.3316 1.6309 2.1746
H -0.6030 0.0587 -0.0490
H 3.7237 -4.2393 -2.9081
H 2.8039 0.4343 -2.8043
H 5.1711 -3.3153 -2.5359
H -4.2865 4.0075 1.6291
C -0.5419 2.1985 0.2906

c1nc2c(nc1COCS[C@H]1CCCS1)CCC2, C13H18N2OS2

Rotational constants (GHz): 0.972, 0.123, 0.120

36
c1nc2c(nc1COCS[C@H]1CCCS1)CCC2
S 2.4666 -0.3085 2.0610
C 2.3166 1.1270 5.0183
H 0.8860 -1.4037 0.0121
H -3.2619 -3.0533 -2.6798
N -0.7147 -1.6649 -2.0926
H -4.4631 -2.2596 -4.6399
H 1.0049 -0.5054 4.3899
H -4.5029 -0.2863 -3.2193
H 3.4635 -0.1529 -0.0610
H 3.5179 2.9142 4.6463
H -3.7100 0.4049 -4.6289
C 2.6946 0.4444 0.4372
C 1.3423 0.9263 2.7920
H 0.4221 0.9229 2.2138
H 3.0498 1.4625 0.5817
H 2.1733 1.0761 6.0970
N -1.8572 0.8785 -2.5738
H 3.2057 0.5501 4.7655
C -3.6288 -0.3698 -3.8698
O 1.5282 0.5332 -0.3355
C -3.4994 -1.7917 -4.4538
H -2.9669 -1.7372 -5.4034
H 0.2017 1.0571 4.5969
C -0.7345 0.7173 -1.8539
C -2.6402 -2.5790 -3.4434
S 1.9850 2.6255 2.8033
C 1.1184 0.5710 4.2589
H 1.8440 3.2456 5.1178
C 1.0832 -0.7176 -0.8163
C -2.3791 -0.2411 -3.0489
C 2.4904 2.5711 4.5598
H -0.2698 1.6057 -1.4543
H 1.8522 -1.1748 -1.4498
C -0.1710 -0.5327 -1.6170
H -2.0321 -3.3564 -3.9007
C -1.8146 -1.4986 -2.8093